Reaction thermochemistry (computed, gas phase, 298.15 K, machine-learned potential, ±0.7 kcal/mol):

reaction                                                                                                      type                                                 heat of reaction (kcal/mol)
O=C1CC(F)CN1Cc1ccccc1 + chlorine (ClCl) -> O=C1CC(F)CN1Cc1ccccc1Cl + hydrogen chloride (Cl)                   chlorination of the aromatic ring                    -29.6
O=C1CC(F)CN1Cc1ccccc1 + nitric acid (O[N+](=O)[O-]) -> O=C1CC(F)CN1Cc1ccccc1[N+](=O)[O-] + water (O)          nitration of the aromatic ring with nitric acid      -28.0
CP(C)(=O)c1cccc(C2CO2)c1 + water (O) -> CP(C)(=O)c1cccc(C(O)CO)c1                                             opening of the epoxide with water                    -21.7
CP(C)(=O)c1cccc(C2CO2)c1 + nitric acid (O[N+](=O)[O-]) -> CP(C)(=O)c1ccc([N+](=O)[O-])c(C2CO2)c1 + water (O)  nitration of the aromatic ring with nitric acid      -27.4
NCSCC(=O)O + chlorine (ClCl) -> NC(Cl)SCC(=O)O + hydrogen chloride (Cl)                                       chlorination of a saturated carbon                   -30.9
NCSCC(=O)O + hydrogen peroxide (OO) -> NCS(=O)CC(=O)O + water (O)                                             oxidation of the sulfur atom with hydrogen peroxide  -53.0
N#Cc1ncc(C(=O)O)cn1 + methanol (CO) -> COC(=O)c1cnc(C#N)nc1 + water (O)                                       esterification with methanol                         -5.7
N#Cc1ncc(C(=O)O)cn1 -> N#Cc1ncccn1 + carbon dioxide (O=C=O)                                                   loss of carbon dioxide                               -7.0